Reaction thermochemistry (calculated, gas phase, 298.15 K, from a machine-learned potential, ±3 kJ/mol)

reaction,reaction enthalpy (kJ/mol),ΔG (kJ/mol)
COC1CC(=O)N(OC)C1 + ClCl (chlorine) → CON1CC(Cl)(OC)CC1=O + Cl (hydrogen chloride),-137.4,-133.6
COC1CC(=O)N(OC)C1 + ClCl (chlorine) → CON1CC(OCCl)CC1=O + Cl (hydrogen chloride),-132.4,-128.8
CCC(=S)OCS(C)=O + C (methane) → CCC (propane) + CS(=O)COC=S,40.5,34.4
CCC(=S)OCS(C)=O + C (methane) → CC (ethane) + CC(=S)OCS(C)=O,11.4,6.9
CCC(=S)OCS(C)=O + ClCl (chlorine) → CCC(=S)OC(Cl)S(C)=O + Cl (hydrogen chloride),-117.2,-114.3
CCC(=S)OCS(C)=O + ClCl (chlorine) → CC(Cl)C(=S)OCS(C)=O + Cl (hydrogen chloride),-110.7,-106.6
CC(=O)CCC(=O)OOC(C)=O + CN (methylamine) → CN=C(C)CCC(=O)OOC(C)=O + O (water),-3.2,1.7
CC(=O)CCC(=O)OOC(C)=O + C#N (hydrogen cyanide) → CC(=O)OOC(=O)CCC(C)(O)C#N,-44.4,8.4
CC(=O)CCC(=O)OOC(C)=O + CO (methanol) → COC(C)(O)CCC(=O)OOC(C)=O,-37.4,23.0
CC(=O)CCC(=O)OOC(C)=O + O (water) → CC(=O)OOC(=O)CCC(C)(O)O,-23.5,29.8
CC(=O)CC=C=COc1ccccc1 + [H][H] (hydrogen) → CC(=O)CCC=COc1ccccc1,-183.9,-143.3
CC(=O)CC=C=COc1ccccc1 + Cl (hydrogen chloride) → CC(=O)CC=C(Cl)COc1ccccc1,-116.4,-69.2
CC(=O)CC=C=COc1ccccc1 + ClCl (chlorine) → CC(=O)C(Cl)C=C=COc1ccccc1 + Cl (hydrogen chloride),-108.3,-105.5
CC(=O)CC=C=COc1ccccc1 + NO (hydroxylamine) → CC(CC=C=COc1ccccc1)=NO + O (water),-44.2,-34.9
CC(C)(C)N1CCOC(C(N)=O)C1 + ClCl (chlorine) → CC(C)(C)N1CCOC(Cl)(C(N)=O)C1 + Cl (hydrogen chloride),-128.4,-125.4
CC(C)(C)N1CCOC(C(N)=O)C1 + C (methane) → CC (ethane) + CC(C)N1CCOC(C(N)=O)C1,16.8,10.4
CC(C)(C)N1CCOC(C(N)=O)C1 + O (water) → CC(C)(C)N1CCOC(C(=O)O)C1 + N (ammonia),16.9,17.9
CC(C)(C)N1CCOC(C(N)=O)C1 + ClCl (chlorine) → CC(C)(C)N1CCOC(C(N)=O)C1Cl + Cl (hydrogen chloride),-143.8,-139.2
O=C(O)C1CCCC1Br → O=C(O)C1=CCCC1 + Br (hydrogen bromide),54.3,8.4
O=C(O)C1CCCC1Br + ClCl (chlorine) → O=C(O)C1CCC(Cl)C1Br + Cl (hydrogen chloride),-127.6,-125.1
O=C(O)C1CCCC1Br + ClCl (chlorine) → O=C(O)C1CCCC1(Cl)Br + Cl (hydrogen chloride),-110.0,-106.4
O=C(O)C1CCCC1Br + CN (methylamine) → CNC(=O)C1CCCC1Br + O (water),-32.5,-29.6
C=NCB(O)O + ClCl (chlorine) → C=NC(Cl)B(O)O + Cl (hydrogen chloride),-124.6,-121.1
C=NCB(O)O + [H][H] (hydrogen) → CNCB(O)O,-93.6,-57.2
C#CCC(=O)C1CO1 + CN (methylamine) → C#CCC(=NC)C1CO1 + O (water),-13.2,-8.7
C#CCC(=O)C1CO1 + C (methane) → C#CCC (ethylacetylene) + O=CC1CO1 (formyloxirane),30.2,21.8
C#CCC(=O)C1CO1 + ClCl (chlorine) → C#CC(Cl)C(=O)C1CO1 + Cl (hydrogen chloride),-94.9,-93.5
C#CCC(=O)C1CO1 + CO (methanol) → C#CCC(O)(OC)C1CO1,-49.2,6.3